Computed bonds broken and formed (gas phase, 298.15 K, bond dissociation enthalpies in kJ/mol, ±2 kJ/mol)

CC(=O)C1CCC1[Si](C)(C)C + hydrogen chloride (Cl) -> chloromethane (CCl) + C[Si](C)(C)C1CCC1C=O
Broken: C-C in CC(=O)C1CCC1[Si](C)(C)C 352.9, Cl-H in hydrogen chloride (Cl) 431.1
Formed: C-Cl in chloromethane (CCl) 349.7, C-H in C[Si](C)(C)C1CCC1C=O 371.3
ΔH = 784.0 - 721.0 = 63.0 kJ/mol

(2-oxopropyl)cyclobutane (CC(=O)CC1CCC1) + chloromethane (CCl) -> methane (C) + CC(=O)CC1(Cl)CCC1
Broken: H-C in (2-oxopropyl)cyclobutane (CC(=O)CC1CCC1) 411.7, C-Cl in chloromethane (CCl) 349.7
Formed: H-C in methane (C) 438.0, C-Cl in CC(=O)CC1(Cl)CCC1 359.2
ΔH = 761.4 - 797.2 = -35.8 kJ/mol